Vibrations (calculated, isolated molecules, harmonic)

**CO[C@@H]1N[C@H]1c1ccc(F)cc1, C9H10FNO**

Frequencies (harmonic, cm-1): 38, 64, 100, 125, 186, 194, 274, 331, 386, 409, 424, 459, 492, 538, 565, 642, 723, 775, 826, 840, 853, 881, 910, 958, 982, 987, 1025, 1034, 1108, 1114, 1135, 1160, 1175, 1186, 1196, 1231, 1262, 1272, 1286, 1318, 1325, 1363, 1432, 1464, 1494, 1502, 1516, 1555, 1643, 1662, 3012, 3075, 3105, 3150, 3154, 3177, 3200, 3214, 3216, 3523
Zero-point energy: 4.789 eV
Entropy at 298.15 K (vibrations below 60 cm^-1 counted as 60): 430.9 J/(mol K)
Rotational constants (GHz): 2.559, 0.426, 0.396

**CO[C@@H]1N[C@@H]1c1ccccc1, C9H11NO**

Frequencies (harmonic, cm-1): 37, 71, 110, 176, 192, 235, 286, 393, 411, 454, 540, 584, 626, 645, 709, 762, 790, 846, 859, 924, 929, 955, 988, 993, 1005, 1018, 1050, 1091, 1107, 1125, 1170, 1173, 1183, 1194, 1204, 1232, 1259, 1289, 1332, 1354, 1402, 1450, 1484, 1498, 1501, 1519, 1538, 1634, 1657, 3010, 3082, 3099, 3141, 3153, 3168, 3182, 3192, 3204, 3214, 3529
Zero-point energy: 5.019 eV
Entropy at 298.15 K (vibrations below 60 cm^-1 counted as 60): 409.6 J/(mol K)
Rotational constants (GHz): 2.371, 0.701, 0.632

**CO[C@@H]1N[C@@H]1c1ccco1, C7H9NO2**

Frequencies (harmonic, cm-1): 34, 73, 108, 177, 197, 236, 303, 422, 554, 571, 610, 652, 729, 748, 825, 853, 880, 895, 901, 951, 967, 997, 1024, 1091, 1110, 1131, 1173, 1178, 1184, 1205, 1233, 1255, 1262, 1291, 1390, 1418, 1468, 1495, 1500, 1519, 1553, 1657, 3010, 3083, 3101, 3152, 3155, 3260, 3280, 3294, 3532
Zero-point energy: 4.196 eV
Entropy at 298.15 K (vibrations below 60 cm^-1 counted as 60): 396.8 J/(mol K)
Rotational constants (GHz): 2.935, 0.848, 0.786